Calculated effects of one substituent (isolated molecules, 298.15 K, from a machine-learned potential, ±0.6 kcal/mol)

Bond dissociation enthalpy

substituent	molecule	product	bond dissociation enthalpy (kcal/mol)
4-aminophenyl	Nc1ccc(C(=O)CCC=O)cc1	[CH2]C(=O)c1ccc(N)cc1 + [CH2]C=O	79.0
2-furyl	O=CCCC(=O)c1ccco1	[CH2]C=O + [CH2]C(=O)c1ccco1	78.2
H	O=CCCC=O	[CH2]C=O + [CH2]C=O	77.1
phenoxy	O=CCCC(=O)Oc1ccccc1	[CH2]C=O + [CH2]C(=O)Oc1ccccc1	80.8
propynyl	CC#CC(=O)CCC=O	[CH2]C(=O)C#CC + [CH2]C=O	78.2
dimethylphosphino	CP(C)C(=O)CCC=O	[CH2]C(=O)P(C)C + [CH2]C=O	79.0
4-methoxyphenyl	COc1ccc(C(=O)CCC=O)cc1	[CH2]C(=O)c1ccc(OC)cc1 + [CH2]C=O	78.9
acetyl	CC(=O)C(=O)CCC=O	[CH2]C(=O)C(C)=O + [CH2]C=O	77.2
dihydroxyboryl	O=CCCC(=O)B(O)O	[CH2]C=O + [CH2]C(=O)B(O)O	74.3
allyl	C=CCC(=O)CCC=O	[CH2]C(=O)CC=C + [CH2]C=O	79.1
4-chlorophenyl	O=CCCC(=O)c1ccc(Cl)cc1	[CH2]C=O + [CH2]C(=O)c1ccc(Cl)cc1	78.8
tert-butyl	CC(C)(C)C(=O)CCC=O	[CH2]C(=O)C(C)(C)C + [CH2]C=O	79.0

Deprotonation enthalpy

substituent	molecule	product	deprotonation enthalpy (kcal/mol)
acetyl	CC(=O)c1cccc(NC(=O)CC=O)c1	CC(=O)c1cccc([N-]C(=O)CC=O)c1	335.5
dimethylamino	CN(C)c1cccc(NC(=O)CC=O)c1	CN(C)c1cccc([N-]C(=O)CC=O)c1	342.9
tert-butyl	CC(C)(C)c1cccc(NC(=O)CC=O)c1	CC(C)(C)c1cccc([N-]C(=O)CC=O)c1	341.2
cyclopropyl	O=CCC(=O)Nc1cccc(C2CC2)c1	O=CCC(=O)[N-]c1cccc(C2CC2)c1	341.6
ethyl	CCc1cccc(NC(=O)CC=O)c1	CCc1cccc([N-]C(=O)CC=O)c1	341.7
methylsulfonyl	CS(=O)(=O)c1cccc(NC(=O)CC=O)c1	CS(=O)(=O)c1cccc([N-]C(=O)CC=O)c1	331.8
phenyl	O=CCC(=O)Nc1cccc(-c2ccccc2)c1	O=CCC(=O)[N-]c1cccc(-c2ccccc2)c1	339.2
acetamido	CC(=O)Nc1cccc(NC(=O)CC=O)c1	CC(=O)Nc1cccc([N-]C(=O)CC=O)c1	337.1
methoxycarbonyl	COC(=O)c1cccc(NC(=O)CC=O)c1	COC(=O)c1cccc([N-]C(=O)CC=O)c1	337.4
mercapto	O=CCC(=O)Nc1cccc(S)c1	O=CCC(=O)[N-]c1cccc(S)c1	337.9
acetoxy	CC(=O)Oc1cccc(NC(=O)CC=O)c1	CC(=O)Oc1cccc([N-]C(=O)CC=O)c1	336.6
formyl	O=CCC(=O)Nc1cccc(C=O)c1	O=CCC(=O)[N-]c1cccc(C=O)c1	334.5

Proton affinity

substituent	molecule	product	proton affinity (kcal/mol)
hydroxymethyl	OCc1cncc(CO)c1	OCc1c[nH+]cc(CO)c1	230.9
methoxycarbonyl	COC(=O)c1cncc(CO)c1	COC(=O)c1c[nH+]cc(CO)c1	225.5
carboxy	O=C(O)c1cncc(CO)c1	O=C(O)c1c[nH+]cc(CO)c1	223.0
cyano	N#Cc1cncc(CO)c1	N#Cc1c[nH+]cc(CO)c1	214.5
fluoro	OCc1cncc(F)c1	OCc1c[nH+]cc(F)c1	220.5
methylthio	CSc1cncc(CO)c1	CSc1c[nH+]cc(CO)c1	228.5
ethynyl	C#Cc1cncc(CO)c1	C#Cc1c[nH+]cc(CO)c1	224.9
bromo	OCc1cncc(Br)c1	OCc1c[nH+]cc(Br)c1	221.9
hydroxy	OCc1cncc(O)c1	OCc1c[nH+]cc(O)c1	226.6
acetoxy	CC(=O)Oc1cncc(CO)c1	CC(=O)Oc1c[nH+]cc(CO)c1	227.1
methoxy	COc1cncc(CO)c1	COc1c[nH+]cc(CO)c1	229.1
phenyl	OCc1cncc(-c2ccccc2)c1	OCc1c[nH+]cc(-c2ccccc2)c1	230.3